Reaction enthalpies from bond strengths, calculated (gas phase, 298.15 K, bond dissociation enthalpies in kJ/mol, from a machine-learned potential, ±1.8 kJ/mol)

CCOCOC + hydrogen fluoride (F) → COCF + ethanol (CCO); broken C-O in CCOCOC 371, F-H in hydrogen fluoride (F) 570; formed C-F in COCF 485, O-H in ethanol (CCO) 439; ΔH 941 - 924 = 17 kJ/mol

CCOCSC + methane (C) → diethyl ether (CCOCC) + methanethiol (CS); broken C-S in CCOCSC 297, C-H in methane (C) 438; formed C-C in diethyl ether (CCOCC) 365, S-H in methanethiol (CS) 360; ΔH 735 - 725 = 10 kJ/mol